Computed acidities (isolated molecules, 298.15 K, ±2 kJ/mol)

CS(=O)C1C=CCC=C1

| ion formed | atom | deprotonation enthalpy (kJ/mol) |
| --- | --- | --- |
| CS(=O)[C-]1C=CCC=C1 | C | 1493.9 |
| [CH2-]S(=O)C1C=CCC=C1 | C | 1558.7 |

N#CC1C=CCC=C1

| ion formed | atom | deprotonation enthalpy (kJ/mol) |
| --- | --- | --- |
| N#C[C-]1C=CCC=C1 | C | 1450.9 |

N#CCC1C=CCC=C1

| ion formed | atom | deprotonation enthalpy (kJ/mol) |
| --- | --- | --- |
| N#C[CH-]C1C=CCC=C1 | C | 1548.6 |

O=C(O)C1C=CCC=C1

| ion formed | atom | deprotonation enthalpy (kJ/mol) |
| --- | --- | --- |
| O=C([O-])C1C=CCC=C1 | O | 1425.6 |
| O=C(O)[C-]1C=CCC=C1 | C | 1445.1 |

OC1C=CC(CF)C=C1

| ion formed | atom | deprotonation enthalpy (kJ/mol) |
| --- | --- | --- |
| [O-]C1C=CC(CF)C=C1 | O | 1542.5 |

OC1C=CCC=C1

| ion formed | atom | deprotonation enthalpy (kJ/mol) |
| --- | --- | --- |
| [O-]C1C=CCC=C1 | O | 1563.7 |

OCC1C=CC(F)C=C1

| ion formed | atom | deprotonation enthalpy (kJ/mol) |
| --- | --- | --- |
| [O-]CC1C=CC(F)C=C1 | O | 1528.7 |